## Reaction energies, computed (isolated molecules, 298.15 K, from a machine-learned potential, ±0.03 eV)

| reaction | ΔH (eV) | ΔG (eV) | log10 K |
| --- | --- | --- | --- |
| CN(C)C1CCCC(C(C)(C)C)C1 + methane (C) → ethane (CC) + CC(C)C1CCCC(N(C)C)C1 | 0.171 | 0.107 | -1.8 |
| CN(C)C1CCCC(C(C)(C)C)C1 + chlorine (ClCl) → CN(CCl)C1CCCC(C(C)(C)C)C1 + hydrogen chloride (Cl) | -1.516 | -1.479 | 25.0 |
| CN(C)C1CCCC(C(C)(C)C)C1 + chlorine (ClCl) → CN(C)C1CCC(Cl)C(C(C)(C)C)C1 + hydrogen chloride (Cl) | -1.368 | -1.307 | 22.1 |
| C#Cc1cccc(NC(C)=O)c1CO + water (O) → C#Cc1cccc(N)c1CO + acetic acid (CC(=O)O) | 0.059 | -0.003 | 0.1 |
| C#Cc1cccc(NC(C)=O)c1CO + methane (C) → C#Cc1cccc(NC=O)c1CO + ethane (CC) | 0.385 | 0.377 | -6.4 |
| C#Cc1cccc(NC(C)=O)c1CO + chlorine (ClCl) → C#Cc1ccc(Cl)c(NC(C)=O)c1CO + hydrogen chloride (Cl) | -1.193 | -1.154 | 19.5 |
| C#Cc1cccc(NC(C)=O)c1CO + nitric acid (O[N+](=O)[O-]) → C#Cc1cc([N+](=O)[O-])cc(NC(C)=O)c1CO + water (O) | -1.250 | -1.193 | 20.2 |
| C#Cc1cccc(NC(C)=O)c1CO + chlorine (ClCl) → C#Cc1cccc(NC(=O)CCl)c1CO + hydrogen chloride (Cl) | -1.138 | -1.087 | 18.4 |
| C#Cc1cccc(NC(C)=O)c1CO + hydrogen ([H][H]) → C=Cc1cccc(NC(C)=O)c1CO | -1.708 | -1.298 | 21.9 |
| C#Cc1cccc(NC(C)=O)c1CO + chlorine (ClCl) → C#Cc1cc(Cl)cc(NC(C)=O)c1CO + hydrogen chloride (Cl) | -1.247 | -1.226 | 20.7 |
| C#Cc1cccc(NC(C)=O)c1CO → C#Cc1cccc(NC(C)=O)c1C=O + hydrogen ([H][H]) | 0.585 | 0.216 | -3.6 |
| CSCC(=O)c1cccc(CN)c1 + hydrogen cyanide (C#N) → CSCC(O)(C#N)c1cccc(CN)c1 | -0.415 | 0.086 | -1.5 |
| CSCC(=O)c1cccc(CN)c1 + chlorine (ClCl) → NCc1cccc(C(=O)CSCCl)c1 + hydrogen chloride (Cl) | -1.187 | -1.137 | 19.2 |
| CSCC(=O)c1cccc(CN)c1 + hydroxylamine (NO) → CSCC(=NO)c1cccc(CN)c1 + water (O) | -0.417 | -0.331 | 5.6 |
| CSCC(=O)c1cccc(CN)c1 + chlorine (ClCl) → CSCC(=O)c1ccc(Cl)c(CN)c1 + hydrogen chloride (Cl) | -1.295 | -1.255 | 21.2 |
| CSCC(=O)c1cccc(CN)c1 + nitric acid (O[N+](=O)[O-]) → CSCC(=O)c1cccc(CN)c1[N+](=O)[O-] + water (O) | -1.056 | -0.952 | 16.1 |
| CSCC(=O)c1cccc(CN)c1 + methanol (CO) → COC(O)(CSC)c1cccc(CN)c1 | -0.346 | 0.224 | -3.8 |
| CSCC(=O)c1cccc(CN)c1 + chlorine (ClCl) → CSCC(=O)c1cccc(CN)c1Cl + hydrogen chloride (Cl) | -1.126 | -1.087 | 18.4 |
| CSCC(=O)c1cccc(CN)c1 + methane (C) → methylamine (CN) + CSCC(=O)c1cccc(C)c1 | 0.185 | 0.077 | -1.3 |
| CCNS(=O)(=O)CBr + methane (C) → ethane (CC) + CNS(=O)(=O)CBr | 0.204 | 0.163 | -2.8 |
| CCNS(=O)(=O)CBr + chlorine (ClCl) → CCNS(=O)(=O)C(Cl)Br + hydrogen chloride (Cl) | -0.970 | -0.941 | 15.9 |
| CCNS(=O)(=O)CBr + chlorine (ClCl) → O=S(=O)(CBr)NCCCl + hydrogen chloride (Cl) | -1.232 | -1.194 | 20.2 |
| CCNS(=O)(=O)CBr + hydrogen chloride (Cl) → CCNS(=O)(=O)CCl + hydrogen bromide (Br) | 0.107 | 0.101 | -1.7 |
| CCNS(=O)(=O)CBr + ammonia (N) → CCNS(=O)(=O)CN + hydrogen bromide (Br) | -0.042 | -0.017 | 0.3 |
| OCC1CCN(O)CC1 + chlorine (ClCl) → OCC1CCN(O)CC1Cl + hydrogen chloride (Cl) | -1.346 | -1.319 | 22.3 |
| OCC1CCN(O)CC1 → C=C1CCN(O)CC1 + water (O) | 0.317 | -0.159 | 2.7 |
| OCC1CCN(O)CC1 + chlorine (ClCl) → OCC1CCN(O)C(Cl)C1 + hydrogen chloride (Cl) | -1.473 | -1.431 | 24.2 |
| OCC1CCN(O)CC1 + methane (C) → CC1CCN(O)CC1 + methanol (CO) | 0.232 | 0.153 | -2.6 |
| OCC1CCN(O)CC1 → O=CC1CCN(O)CC1 + hydrogen ([H][H]) | 0.750 | 0.372 | -6.3 |
| CC(CCc1ccccc1)CC(F)(F)F + chlorine (ClCl) → CC(Cl)(CCc1ccccc1)CC(F)(F)F + hydrogen chloride (Cl) | -1.343 | -1.290 | 21.8 |
| CC(CCc1ccccc1)CC(F)(F)F + methane (C) → CCC(F)(F)F + CCCCc1ccccc1 | 0.110 | -0.047 | 0.8 |
| CC(CCc1ccccc1)CC(F)(F)F + chlorine (ClCl) → FC(F)(F)CC(CCl)CCc1ccccc1 + hydrogen chloride (Cl) | -1.222 | -1.201 | 20.3 |
| CC(CCc1ccccc1)CC(F)(F)F + methane (C) → CCC(C)CCc1ccccc1 + fluoroform (FC(F)F) | 0.424 | 0.326 | -5.5 |
| CC(CCc1ccccc1)CC(F)(F)F + nitric acid (O[N+](=O)[O-]) → CC(CCc1ccccc1[N+](=O)[O-])CC(F)(F)F + water (O) | -1.258 | -1.166 | 19.7 |
| CC(CCc1ccccc1)CC(F)(F)F + chlorine (ClCl) → CC(CCc1cccc(Cl)c1)CC(F)(F)F + hydrogen chloride (Cl) | -1.284 | -1.241 | 21.0 |
| CC(CCc1ccccc1)CC(F)(F)F + chlorine (ClCl) → CC(CCc1ccc(Cl)cc1)CC(F)(F)F + hydrogen chloride (Cl) | -1.280 | -1.245 | 21.0 |
| CC(CCc1ccccc1)CC(F)(F)F + nitric acid (O[N+](=O)[O-]) → CC(CCc1cccc([N+](=O)[O-])c1)CC(F)(F)F + water (O) | -1.337 | -1.252 | 21.2 |
| N#Cc1nc(C(=O)O)c[nH]1 + methane (C) → Cc1c[nH]c(C#N)n1 + formic acid (O=CO) | 0.301 | 0.192 | -3.2 |
| N#Cc1nc(C(=O)O)c[nH]1 + chlorine (ClCl) → N#Cc1nc(C(=O)O)c(Cl)[nH]1 + hydrogen chloride (Cl) | -1.007 | -0.989 | 16.7 |
| N#Cc1nc(C(=O)O)c[nH]1 + methane (C) → hydrogen cyanide (C#N) + Cc1nc(C(=O)O)c[nH]1 | 0.012 | -0.033 | 0.6 |
| N#Cc1nc(C(=O)O)c[nH]1 + methanol (CO) → COC(=O)c1c[nH]c(C#N)n1 + water (O) | -0.187 | -0.148 | 2.5 |
| N#Cc1nc(C(=O)O)c[nH]1 + nitric acid (O[N+](=O)[O-]) → N#Cc1nc(C(=O)O)c([N+](=O)[O-])[nH]1 + water (O) | -0.706 | -0.652 | 11.0 |
| N#Cc1nc(C(=O)O)c[nH]1 → N#Cc1ncc[nH]1 + carbon dioxide (O=C=O) | -0.220 | -0.687 | 11.6 |
| N#Cc1nc(C(=O)O)c[nH]1 + water (O) → NC(=O)c1nc(C(=O)O)c[nH]1 | -1.225 | -0.736 | 12.4 |
| N#Cc1nc(C(=O)O)c[nH]1 + methylamine (CN) → CNC(=O)c1c[nH]c(C#N)n1 + water (O) | -0.476 | -0.463 | 7.8 |
| C#CCC(=O)CC(=O)OC + chlorine (ClCl) → C#CCC(=O)C(Cl)C(=O)OC + hydrogen chloride (Cl) | -0.969 | -0.938 | 15.9 |
| C#CCC(=O)CC(=O)OC + methane (C) → propyne (C#CC) + COC(=O)CC(C)=O | 0.051 | -0.029 | 0.5 |
| C#CCC(=O)CC(=O)OC + hydroxylamine (NO) → C#CCC(CC(=O)OC)=NO + water (O) | -0.512 | -0.440 | 7.4 |
| C#CCC(=O)CC(=O)OC + hydrogen ([H][H]) → C#CCC(O)CC(=O)OC | -0.842 | -0.445 | 7.5 |
| C#CCC(=O)CC(=O)OC + water (O) → C#CCC(O)(O)CC(=O)OC | -0.418 | 0.113 | -1.9 |
| C#CCC(=O)CC(=O)OC + hydrogen ([H][H]) → C=CCC(=O)CC(=O)OC | -1.747 | -1.353 | 22.9 |
| C#CCC(=O)CC(=O)OC + chlorine (ClCl) → C#CC(Cl)C(=O)CC(=O)OC + hydrogen chloride (Cl) | -0.979 | -0.948 | 16.0 |
| C#CCC(=O)CC(=O)OC + hydrogen cyanide (C#N) → C#CCC(O)(C#N)CC(=O)OC | -0.602 | -0.090 | 1.5 |